Reaction enthalpies from bond strengths, computed (gas phase, 298.15 K, bond dissociation enthalpies in kcal/mol, machine-learned potential, ±0.8 kcal/mol)

CN1CCC(C=CS(=O)(=O)c2ncc(F)[nH]2)(NNC(F)F)C(Cl)C1 + Cl (hydrogen chloride) → CN1CCC(C=CS(=O)(=O)c2ncc(F)[nH]2)(NNC(F)(F)Cl)C(Cl)C1 + [H][H] (hydrogen): ΔH 17.1 kcal/mol
  broken: C-H in CN1CCC(C=CS(=O)(=O)c2ncc(F)[nH]2)(NNC(F)F)C(Cl)C1 100.0, Cl-H in Cl (hydrogen chloride) 103.0
  formed: C-Cl in CN1CCC(C=CS(=O)(=O)c2ncc(F)[nH]2)(NNC(F)(F)Cl)C(Cl)C1 81.8, H-H in [H][H] (hydrogen) 104.1